# Calculated geometry (gas phase, Å, at the energy minimum)

16
C5H7F3O
H -0.584 -1.976 1.593
C 1.401 1.432 -1.281
H 0.299 -1.832 -0.777
O 0.355 1.374 -0.454
C -0.379 -1.073 -0.398
H -2.165 -1.695 0.844
H -0.756 0.453 2.296
C -0.947 0.164 1.267
C 0.226 0.158 0.292
F 1.382 0.463 -2.207
H -1.755 0.766 0.856
C -1.146 -1.331 0.921
F 2.574 1.320 -0.644
F 1.381 2.597 -1.904
H -1.057 -0.754 -1.187
H 1.172 -0.065 0.783

Structure: FC(F)(F)OC1CCC1 (trifluoromethoxycyclobutane)

13
C4H4N2OS2
H -0.566 2.632 -0.217
C -0.206 0.477 -0.192
C -0.119 1.765 0.235
O -1.557 0.881 -2.092
N 0.462 -0.458 0.571
H -1.420 -1.614 -2.452
H 1.835 -1.893 2.226
C 1.053 0.123 1.572
N -0.938 -1.260 -1.648
S 2.006 -0.693 2.791
C -0.968 0.068 -1.404
S 0.837 1.840 1.652
H -0.419 -1.868 -1.042

Structure: NC(=O)c1csc(S)n1

25
C9H13NO2
H 1.685 1.411 -0.774
C 3.486 0.636 0.136
H 0.400 -2.822 -0.424
N 3.982 -0.183 1.231
H 3.903 1.639 0.229
H 3.564 -1.103 1.177
C 1.979 0.753 0.050
C 0.123 -0.714 -0.190
H -3.670 -1.451 -0.295
H -2.755 2.005 -1.704
O 1.473 -0.556 -0.167
H 1.571 1.156 0.983
H 3.858 0.219 -0.800
C -3.138 1.197 0.018
O -2.807 2.313 -0.796
H 3.698 0.211 2.119
C -0.329 -2.030 -0.335
C -0.788 0.329 -0.082
H -0.464 1.354 0.016
H -3.134 1.580 1.038
C -2.161 0.059 -0.116
H -2.033 -3.306 -0.485
H -4.147 0.838 -0.199
C -2.609 -1.246 -0.261
C -1.687 -2.288 -0.368

Structure: NCCOc1cccc(CO)c1

24
C10H10ClNO2
H -0.853 -1.890 0.494
H 3.494 -0.314 -0.122
O 0.367 0.056 -0.725
C -3.022 1.824 0.909
C -2.020 0.248 -0.617
H -4.130 0.567 -0.434
C 1.255 -0.835 1.282
C -0.765 0.627 -0.155
H 2.373 -2.540 -0.474
H 0.367 1.884 1.157
H -1.656 2.957 2.117
N 1.617 -0.609 2.357
H 1.584 -1.903 -1.920
C 0.819 -1.135 -0.115
C -1.759 2.198 1.355
H -2.093 -0.496 -1.397
O -0.140 -2.141 -0.102
H -3.902 2.292 1.324
H 2.733 0.279 -1.609
Cl 4.430 -1.282 -2.040
C -0.621 1.602 0.824
C 1.988 -1.638 -0.944
C -3.151 0.852 -0.078
C 3.084 -0.603 -1.086

Structure: N#C[C@](O)(CCCl)Oc1ccccc1

22
C7H12O2S
H 2.143 -0.863 -1.438
H 1.239 -2.214 -2.175
H -1.587 -1.111 -2.786
C -0.870 -0.959 -3.587
S 0.575 -0.056 -3.003
H 0.709 2.260 0.662
H -0.335 -1.126 2.037
H 0.309 3.112 2.161
H -0.575 -1.919 -4.005
H 0.577 1.735 4.128
C 0.214 -1.241 -0.584
H 0.321 -0.093 4.022
H -1.382 -0.111 1.036
O -0.750 -1.963 -0.506
O 0.546 -0.329 0.339
C 0.020 2.295 1.505
C 0.021 0.988 2.237
C 0.323 0.870 3.530
C -0.375 -0.215 1.443
H -1.317 -0.349 -4.368
C 1.164 -1.217 -1.748
H -0.971 2.506 1.100

Structure: C=C(C)COC(=O)CSC

23
C8H9N3O3
C -0.894 2.259 -0.510
H 1.909 -0.279 0.383
N 2.399 -3.310 0.289
H 2.827 -3.002 -0.572
C -2.700 0.769 -0.936
C -0.115 1.235 0.002
H 0.865 1.479 0.381
O -1.036 4.512 -0.979
H 1.761 -2.607 2.111
O 0.813 3.763 -0.134
H -2.742 2.890 -1.375
C 2.241 -2.221 1.217
C -1.941 -0.276 -0.425
N -0.330 3.616 -0.543
C -2.179 2.056 -0.986
C 0.110 -1.235 0.569
N 1.443 -1.086 0.753
H -3.702 0.584 -1.295
H 1.494 -3.703 0.071
H 3.218 -1.828 1.487
C -0.644 -0.052 0.037
O -0.464 -2.284 0.821
H -2.333 -1.280 -0.368

Structure: NCNC(=O)c1cccc([N+](=O)[O-])c1